A relaxed molecule: calculated positions (nm); atoms in no particular order

{"atoms": ["H", "C", "H", "C", "H", "H", "C", "C", "H", "O", "C", "O", "C", "H", "S", "C"],
 "positions": [[0.0615, -0.1541, -0.0874], [-0.012, 0.0489, -0.0643], [0.0781, -0.1239, 0.1254], [-0.0068, -0.0328, 0.3075], [0.0175, -0.1311, -0.3446], [-0.0128, -0.1272, 0.3599], [-0.0526, 0.0698, -0.3054], [-0.0023, 0.0786, 0.079], [-0.0791, 0.1057, -0.4034], [-0.0327, 0.1873, 0.1238], [-0.0021, -0.0532, -0.2725], [0.1248, 0.0129, 0.2798], [0.0213, -0.0653, -0.1336], [-0.0764, 0.0451, 0.3355], [-0.072, 0.1709, -0.1695], [0.0453, -0.0312, 0.1702]]}

Bonds of each atom but hydrogen, with their lengths:
C2: C8 0.1467, C13 0.1377, S15 0.1719
C4: H6 0.1081, O12 0.1420, H14 0.1082, C16 0.1469
C7: H9 0.1077, C11 0.1370, S15 0.1705
C8: C2 0.1467, O10 0.1214, C16 0.1505
O10: C8 0.1214
C11: H5 0.1079, C7 0.1370, C13 0.1414
O12: C4 0.1420, C16 0.1424
C13: H1 0.1079, C2 0.1377, C11 0.1414
S15: C2 0.1719, C7 0.1705
C16: H3 0.1081, C4 0.1469, C8 0.1505, O12 0.1424

Double bond: C8=O10
Aromatic bonds: C2:C13, C2:S15, C7:C11, C7:S15, C11:C13

SMILES: O=C(c1cccs1)[C@@H]1CO1

Atoms in the order of the SMILES: O10, C8, C2, C13, C11, C7, S15, C16, C4, O12